## Enthalpies of isomers (calculated, isolated molecules, 298.15 K)

### C15H15NO (±0.012 eV)

| isomer | enthalpy above the lowest of these (eV) |
| --- | --- |
| Cc1ccc(C/C(O)=C\c2ccncc2)cc1 | 0.092 |
| Cc1ccc(C/C(O)=C/c2ccncc2)cc1 | 0.000 |

### C7H14N2O2 (±0.009 eV)

| isomer | enthalpy above the lowest of these (eV) |
| --- | --- |
| CC/C(=N/CNC(C)=O)OC | 0.164 |
| CC/C(=N\CNC(C)=O)OC | 0.000 |

### C10H19N5O2 (±0.012 eV)

| isomer | enthalpy above the lowest of these (eV) |
| --- | --- |
| C=Cn1nc([C@H](N)OC(C)C)nc1C[C@H](N)O | 0.000 |
| C=Cn1nc([C@H](N)OC(C)C)nc1C[C@@H](N)O | 0.047 |

### C8H15NO2 (±0.02 eV)

| isomer | enthalpy above the lowest of these (eV) |
| --- | --- |
| CC(C)(C)C(=O)CC(=O)CN | 0.899 |
| CC(C)C(=O)/C=C\[C@H](O)CN | 1.481 |
| C[C@H]1CC[C@@](N)(C(=O)O)[C@@H]1C | 0.000 |
| CC(C)(C)[C@H]1CC(=O)N(O)C1 | 1.736 |

### C4H11BN2O2 (±0.008 eV)

| isomer | enthalpy above the lowest of these (eV) |
| --- | --- |
| CN(C)[N@]1C[C@@H]1B(O)O | 0.000 |
| CN(C)[N@]1C[C@H]1B(O)O | 0.070 |

### C12H20O2S (±0.011 eV)

| isomer | enthalpy above the lowest of these (eV) |
| --- | --- |
| C=C[C@@H](C[C@@H](C=C)C1CCC1)S(C)(=O)=O | 0.024 |
| C=C[C@H](C[C@@H](C=C)S(C)(=O)=O)C1CCC1 | 0.000 |

### C12H14F3NS (±0.03 eV)

| isomer | enthalpy above the lowest of these (eV) |
| --- | --- |
| CS/C=C/N(C)Cc1ccc(C(F)(F)F)cc1 | 0.981 |
| FC(F)(F)C1(Nc2ccccc2)CCSCC1 | 0.000 |
| CSCN(C)/C=C/c1ccc(C(F)(F)F)cc1 | 0.776 |

### C7H11N5O2 (±0.01 eV)

| isomer | enthalpy above the lowest of these (eV) |
| --- | --- |
| NCNCc1nnccc1O/C=N\O | 0.000 |
| NCNCc1nnccc1O/C=N/O | 0.090 |